Geometry and vibrations, computed (isolated molecules, Å, at the energy minimum)

**COc1ccc(C[C@@](O)(OC)[S@@](C)=O)cc1, C11H16O4S**

32
COc1ccc(C[C@@](O)(OC)[S@@](C)=O)cc1 C11H16O4S
C -1.461 -1.405 1.068
H 1.155 -0.958 3.673
O -2.420 -1.740 1.995
H 4.171 2.646 -3.351
H 0.675 0.281 2.483
C 0.069 1.941 0.391
C 1.737 1.914 -1.341
C -2.737 -2.256 -0.755
H -1.714 0.606 1.688
H -3.567 -2.377 -0.061
O 2.765 2.586 -1.921
H 3.849 1.012 -2.732
H -2.499 0.208 0.187
C 0.370 -0.628 2.996
O -1.494 -2.236 -0.064
H -2.078 -2.550 2.432
C 1.122 2.553 -0.264
H -0.397 2.449 1.227
C -0.407 0.684 0.001
C 0.214 0.063 -1.078
H -2.694 -3.109 -1.425
H 2.691 1.792 -3.837
C 1.280 0.665 -1.747
H 1.739 0.145 -2.575
C -1.569 0.077 0.748
H -0.122 -0.911 -1.401
H 1.487 3.523 0.043
H -0.563 -0.499 3.540
C 3.397 1.961 -3.022
H -2.877 -1.347 -1.343
O -0.294 -3.130 2.627
S 0.170 -1.963 1.814

Vibrational wavenumbers, cm⁻¹: 26, 37, 65, 84, 89, 115, 146, 169, 197, 230, 241, 252, 272, 285, 314, 320, 333, 345, 375, 391, 424, 468, 491, 520, 556, 614, 647, 659, 705, 706, 730, 784, 832, 838, 847, 862, 952, 958, 967, 982, 1009, 1032, 1054, 1081, 1097, 1111, 1133, 1170, 1183, 1184, 1201, 1214, 1222, 1227, 1254, 1289, 1328, 1334, 1340, 1374, 1448, 1460, 1462, 1471, 1472, 1480, 1487, 1507, 1513, 1518, 1520, 1556, 1626, 1665, 3022, 3026, 3042, 3047, 3091, 3106, 3111, 3155, 3156, 3159, 3160, 3166, 3205, 3207, 3222, 3476
Zero-point energy: 163.3 kcal/mol
Entropy at 298.15 K (vibrations below 60 cm^-1 counted as 60): 544.6 J/(mol K)
Rotational constants (GHz): 0.903, 0.258, 0.243

**COC(=O)[C@@]1(N(C)C)CCS[C@@H]2[C@@H](O)C[C@@H]21, C11H19NO3S**

35
COC(=O)[C@@]1(N(C)C)CCS[C@@H]2[C@@H](O)C[C@@H]21 C11H19NO3S
C 0.552 0.999 -1.550
O 0.426 2.507 0.846
H 1.272 -4.263 0.545
H -3.157 1.892 -1.005
O 0.538 0.593 1.999
H -1.425 -2.521 -0.807
H -3.440 0.248 0.469
C 2.051 0.747 -1.518
C 0.113 -1.030 -0.096
H 2.134 -1.775 0.581
H 2.500 1.157 -0.612
H -1.652 2.201 -1.852
H 1.215 -3.475 -1.627
C 1.512 -1.667 -0.307
H 0.113 0.541 -2.437
H -0.489 -1.722 -2.095
C -2.076 1.938 -0.888
N -1.624 0.618 -0.461
H 1.050 0.668 3.946
H 2.530 1.234 -2.366
H 1.820 1.928 2.940
H -2.135 -0.796 1.015
O 0.461 -3.826 0.276
S 2.464 -1.000 -1.684
C 0.766 -2.943 -0.787
C -0.470 -2.074 -1.067
C 0.905 1.378 3.141
C 0.316 1.305 0.884
H 0.113 2.082 3.383
H -1.837 2.732 -0.169
H -2.221 0.884 1.580
H 0.395 2.074 -1.598
C -0.163 0.456 -0.310
H -0.174 -1.309 0.914
C -2.381 0.219 0.718

Vibrational wavenumbers, cm⁻¹: 28, 62, 74, 82, 118, 135, 166, 181, 199, 211, 226, 240, 254, 284, 296, 317, 335, 354, 370, 395, 403, 436, 449, 463, 483, 561, 617, 706, 744, 765, 786, 821, 863, 876, 917, 930, 970, 977, 1009, 1018, 1027, 1048, 1062, 1068, 1090, 1111, 1123, 1139, 1182, 1184, 1187, 1195, 1206, 1218, 1219, 1234, 1252, 1272, 1287, 1294, 1309, 1324, 1327, 1336, 1361, 1406, 1414, 1448, 1471, 1475, 1479, 1480, 1485, 1496, 1500, 1505, 1507, 1518, 1524, 1768, 2950, 2990, 3046, 3056, 3061, 3065, 3076, 3090, 3092, 3093, 3109, 3122, 3124, 3147, 3148, 3149, 3156, 3180, 3836
Zero-point energy: 187.5 kcal/mol
Entropy at 298.15 K (vibrations below 60 cm^-1 counted as 60): 540.7 J/(mol K)
Rotational constants (GHz): 0.628, 0.394, 0.376